Calculated geometry (isolated molecules, Å, at the energy minimum):

16
C5H10Si
H -0.964 -0.095 -1.486
C 0.959 -0.760 -0.726
H 1.642 -0.316 1.338
H -2.937 1.709 1.418
C 1.883 -0.875 0.447
C 0.990 -2.030 0.096
C -0.253 0.088 -0.684
Si -2.126 1.977 0.213
H -1.859 3.430 0.174
H 1.416 -0.843 -1.703
H 2.938 -0.969 0.244
C -0.547 1.014 0.240
H 0.180 1.200 1.026
H -2.896 1.590 -0.986
H 1.435 -2.909 -0.344
H 0.140 -2.210 0.735

Structure: [SiH3]/C=C/C1CC1

12
C4H7N
C -0.064 -0.052 -0.329
C 0.023 -0.493 -1.591
C 0.948 -0.494 0.637
H -0.701 1.784 0.555
H -0.694 -0.199 -2.344
H 1.716 -1.165 0.245
H -1.687 0.408 0.978
C -1.137 0.868 0.158
H 0.821 -1.158 -1.892
H 1.688 -0.510 2.375
N 0.914 -0.107 1.853
H -1.826 1.116 -0.645

Structure: C=C(C)C=N

5
CH3N
H -1.431 0.127 0.391
H 1.163 0.015 -0.833
H 0.695 -0.318 0.931
C 0.386 -0.041 -0.077
N -0.812 0.217 -0.413

Structure: C=N

13
C4H7NO
C 0.171 -1.435 -0.997
H 1.039 -3.045 -1.450
H 1.262 0.321 -0.505
H -0.209 0.622 -1.416
C -0.310 1.664 1.264
O -1.348 -0.474 1.113
N 1.248 -2.080 -1.203
H -1.028 1.849 2.056
H -0.366 2.450 0.510
C 0.224 0.009 -0.618
H -0.820 -1.881 -1.071
C -0.563 0.318 0.642
H 0.700 1.682 1.674

Structure: CC(=O)CC=N